Proton affinities (computed, isolated molecules, 298.15 K, ±0.4 kcal/mol)

**Cn1ncnn1**

ion formed: atom; proton affinity (kcal/mol)
- Cn1nc[nH+]n1: N; 206.3
- Cn1ncn[nH+]1: N; 191.6
- Cn1nnc[nH+]1: N; 190.7

**Cn1nnc(C#N)n1**

- Cn1n[nH+]c(C#N)n1: N; 192.2
- Cn1nnc(C#[NH+])n1: N; 181.8
- Cn1nc(C#N)n[nH+]1: N; 178.4
- Cn1nnc(C#N)[nH+]1: N; 176.8